**Effects of one substituent (calculated, isolated molecules, 298.15 K, from a machine-learned potential, ±2 kJ/mol)**

**Bond dissociation enthalpy**

substituent: molecule | product | bond dissociation enthalpy (kJ/mol)
methylthio: CSCCCC1CC1 | [CH2]CSC + [CH2]C1CC1 | 357.8
methylsulfonyl: CS(=O)(=O)CCCC1CC1 | [CH2]CS(C)(=O)=O + [CH2]C1CC1 | 359.8
methyl: CCCCC1CC1 | [CH2]CC + [CH2]C1CC1 | 360.4
propargyl: C#CCCCCC1CC1 | C#CCC[CH2] + [CH2]C1CC1 | 361.5
carbamoyl: NC(=O)CCCC1CC1 | [CH2]CC(N)=O + [CH2]C1CC1 | 363.4
4-cyanophenyl: N#Cc1ccc(CCCC2CC2)cc1 | [CH2]Cc1ccc(C#N)cc1 + [CH2]C1CC1 | 364.8
trifluoromethyl: FC(F)(F)CCCC1CC1 | [CH2]CC(F)(F)F + [CH2]C1CC1 | 366.0
ethynyl: C#CCCCC1CC1 | C#CC[CH2] + [CH2]C1CC1 | 366.9

dimethylamino: CC(C)c1ncc(N(C)C)cn1 | CC(C)c1n[c]c(N(C)C)cn1 + [H] | 432.1
methoxy: COc1cnc(C(C)C)nc1 | COc1[c]nc(C(C)C)nc1 + [H] | 437.1
isopropyl: CC(C)c1cnc(C(C)C)nc1 | CC(C)c1[c]nc(C(C)C)nc1 + [H] | 438.1
methylthio: CSc1cnc(C(C)C)nc1 | CSc1[c]nc(C(C)C)nc1 + [H] | 439.5
methyl: Cc1cnc(C(C)C)nc1 | Cc1[c]nc(C(C)C)nc1 + [H] | 440.7
benzyl: CC(C)c1ncc(Cc2ccccc2)cn1 | CC(C)c1n[c]c(Cc2ccccc2)cn1 + [H] | 442.4
formyl: CC(C)c1ncc(C=O)cn1 | CC(C)c1n[c]c(C=O)cn1 + [H] | 443.0
H: CC(C)c1ncccn1 | CC(C)c1n[c]ccn1 + [H] | 443.2

**Proton affinity**

substituent: molecule | product | proton affinity (kJ/mol)
H: CC(O)CO | CC(O)C[OH2+] | 811.5
vinyl: C=CCC(O)CO | C=CCC(O)C[OH2+] | 816.6
4-(trifluoromethyl)phenyl: OCC(O)Cc1ccc(C(F)(F)F)cc1 | OC(C[OH2+])Cc1ccc(C(F)(F)F)cc1 | 818.6
dihydroxyboryl: OCC(O)CB(O)O | OB(O)CC(O)C[OH2+] | 825.9
fluoromethyl: OCC(O)CCF | OC(C[OH2+])CCF | 834.2
hydroxy: OCC(O)CO (glycerol) | OCC(O)C[OH2+] | 843.7
methylthio: CSCC(O)CO | CSCC(O)C[OH2+] | 847.2
propargyl: C#CCCC(O)CO | C#CCCC(O)C[OH2+] | 847.3